**Geometry and vibrations, calculated (gas phase, Å, at the energy minimum)**

**C=C[C@H](C)OC(=O)CCC(=O)O, C8H12O4**

Harmonic vibrations (cm^-1): 30, 45, 56, 85, 96, 112, 160, 239, 249, 259, 297, 334, 386, 418, 506, 519, 551, 615, 635, 650, 682, 700, 829, 839, 884, 947, 955, 978, 1010, 1012, 1022, 1075, 1086, 1152, 1167, 1181, 1211, 1251, 1268, 1316, 1327, 1345, 1385, 1412, 1418, 1440, 1460, 1462, 1467, 1496, 1507, 1699, 1796, 1814, 3049, 3067, 3069, 3074, 3123, 3132, 3136, 3138, 3151, 3163, 3249, 3774
Zero-point energy: 5.329 eV
Entropy at 298.15 K (vibrations below 60 cm^-1 counted as 60): 476.6 J/(mol K)
Rotational constants (GHz): 1.861, 0.525, 0.459

24
C=C[C@H](C)OC(=O)CCC(=O)O C8H12O4
C 2.0623 -1.2839 0.2633
C 1.5895 -1.2216 1.5047
C 0.1821 -0.8800 1.8896
C -0.4678 -1.9810 2.7033
O -0.6418 -0.7038 0.7227
C -0.6550 0.5187 0.1731
O -0.0625 1.4724 0.6082
C -1.5405 0.5468 -1.0471
C -1.2357 1.7506 -1.9129
C 0.1459 1.6635 -2.4987
O 0.8535 0.6899 -2.4737
O 0.5099 2.8137 -3.0933
H 1.4511 -1.0636 -0.6004
H 3.0946 -1.5470 0.0854
H 2.2422 -1.4336 2.3444
H 0.1806 0.0582 2.4462
H 0.1180 -2.1763 3.6000
H -0.5213 -2.8962 2.1166
H -1.4734 -1.6902 3.0000
H -2.5749 0.5770 -0.7023
H -1.4071 -0.3828 -1.5952
H -1.9398 1.8241 -2.7425
H -1.3061 2.6757 -1.3445
H 1.3964 2.6694 -3.4469

**N[C@H]1[C@H](NN/C=C/C(F)(F)F)SC[C@]1(O)Br, C7H11BrF3N3OS**

Harmonic vibrations (cm^-1): 20, 23, 30, 49, 103, 110, 129, 161, 176, 228, 248, 263, 283, 306, 330, 354, 368, 406, 408, 423, 445, 532, 553, 578, 600, 613, 635, 651, 708, 731, 750, 794, 816, 873, 878, 908, 929, 936, 983, 1018, 1060, 1071, 1122, 1136, 1144, 1151, 1160, 1205, 1248, 1254, 1266, 1281, 1314, 1334, 1342, 1357, 1384, 1406, 1444, 1482, 1490, 1550, 1650, 1741, 3013, 3095, 3098, 3164, 3208, 3235, 3505, 3514, 3520, 3591, 3644
Zero-point energy: 5.426 eV
Entropy at 298.15 K (vibrations below 60 cm^-1 counted as 60): 549.8 J/(mol K)
Rotational constants (GHz): 0.788, 0.135, 0.124

27
N[C@H]1[C@H](NN/C=C/C(F)(F)F)SC[C@]1(O)Br C7H11BrF3N3OS
N 1.9622 -0.3896 -0.9984
C 1.6801 -0.4596 0.4231
C 0.1879 -0.2812 0.6818
N -0.1352 1.1276 0.7081
N -1.5007 1.3738 0.9233
C -2.3033 1.4464 -0.1940
C -1.8850 1.6094 -1.4526
C -2.8436 1.7542 -2.5703
F -2.6493 0.8188 -3.5163
F -4.1214 1.6560 -2.1811
F -2.7142 2.9390 -3.1918
S -0.1878 -1.1906 2.2477
C 1.4555 -1.9798 2.3376
C 2.0141 -1.8555 0.9384
O 1.4970 -2.8164 0.1174
Br 4.0070 -2.0208 1.0254
H 1.4672 0.3878 -1.4152
H 2.9525 -0.2474 -1.1542
H 2.2264 0.2720 1.0288
H -0.3915 -0.7394 -0.1183
H 0.3768 1.5928 1.4475
H -1.9008 0.8706 1.7051
H -3.3593 1.4015 0.0327
H -0.8408 1.6767 -1.7111
H 1.3468 -3.0241 2.6158
H 2.0872 -1.4640 3.0537
H 1.5723 -2.4583 -0.7829

**N[C@H]1[C@H](NN/C=C\C(F)(F)F)SC[C@@]1(O)Br, C7H11BrF3N3OS**

Harmonic vibrations (cm^-1): 11, 23, 33, 46, 83, 104, 128, 169, 214, 232, 256, 268, 281, 297, 300, 338, 360, 407, 425, 473, 478, 521, 544, 566, 571, 595, 618, 631, 677, 725, 738, 763, 778, 843, 869, 898, 925, 948, 990, 1063, 1075, 1110, 1135, 1143, 1168, 1170, 1185, 1187, 1216, 1220, 1260, 1288, 1290, 1309, 1320, 1379, 1414, 1432, 1436, 1488, 1494, 1544, 1654, 1733, 3010, 3075, 3112, 3153, 3202, 3232, 3444, 3503, 3566, 3598, 3707
Zero-point energy: 5.421 eV
Entropy at 298.15 K (vibrations below 60 cm^-1 counted as 60): 550.7 J/(mol K)
Rotational constants (GHz): 0.894, 0.128, 0.127

27
N[C@H]1[C@H](NN/C=C\C(F)(F)F)SC[C@@]1(O)Br C7H11BrF3N3OS
N 1.7682 0.1865 2.4441
C 1.8019 -0.2541 1.0697
C 0.7449 0.2797 0.1098
N -0.5091 -0.3860 0.3558
N -1.5374 0.1372 -0.4516
C -2.7775 0.1798 0.1376
C -3.9882 0.2279 -0.4388
C -4.2839 0.1682 -1.8874
F -4.8382 1.3015 -2.3427
F -3.1884 -0.0528 -2.6409
F -5.1514 -0.8138 -2.1758
S 1.4430 -0.0003 -1.5825
C 3.1030 -0.4571 -0.9853
C 3.1678 0.0049 0.4536
O 4.1764 -0.6096 1.1422
Br 3.4648 1.9918 0.4592
H 1.7664 1.1987 2.4883
H 0.9348 -0.1503 2.9054
H 1.7148 -1.3477 1.0728
H 0.5874 1.3477 0.2411
H -0.4039 -1.3796 0.1668
H -1.4970 -0.1199 -1.4270
H -2.7159 0.2230 1.2158
H -4.8561 0.3323 0.1915
H 3.2385 -1.5376 -0.9973
H 3.8584 0.0138 -1.6060
H 3.9767 -0.4844 2.0815

**FC(F)(F)Oc1cccc2ncc(CCCc3ccccc3)cc12, C19H16F3NO**

Harmonic vibrations (cm^-1): 18, 23, 38, 52, 56, 58, 84, 92, 131, 179, 182, 222, 231, 275, 314, 336, 349, 368, 411, 415, 432, 442, 472, 490, 498, 525, 542, 548, 570, 591, 628, 632, 637, 658, 697, 710, 718, 755, 765, 768, 773, 824, 839, 863, 868, 876, 903, 923, 931, 934, 965, 969, 990, 995, 997, 1007, 1020, 1028, 1051, 1066, 1083, 1092, 1108, 1151, 1171, 1178, 1192, 1196, 1208, 1221, 1230, 1233, 1254, 1274, 1277, 1298, 1299, 1325, 1349, 1357, 1372, 1382, 1392, 1407, 1408, 1451, 1484, 1488, 1492, 1496, 1508, 1532, 1533, 1615, 1632, 1653, 1653, 1672, 3032, 3036, 3041, 3072, 3084, 3091, 3142, 3167, 3180, 3187, 3195, 3196, 3199, 3206, 3215, 3226
Zero-point energy: 8.472 eV
Entropy at 298.15 K (vibrations below 60 cm^-1 counted as 60): 606.8 J/(mol K)
Rotational constants (GHz): 0.320, 0.205, 0.134

40
FC(F)(F)Oc1cccc2ncc(CCCc3ccccc3)cc12 C19H16F3NO
F -0.6081 2.8571 0.2601
C -0.5882 3.0659 1.5782
F 0.6213 3.4709 1.9214
F -1.4451 4.0577 1.8258
O -0.8624 1.9507 2.2798
C -2.0240 1.2536 1.9207
C -3.2595 1.7370 2.2473
C -4.4039 0.9784 1.9158
C -4.2832 -0.2342 1.2891
C -3.0048 -0.7454 0.9654
N -2.9320 -1.9640 0.3564
C -1.7389 -2.4279 0.0730
C -0.5132 -1.7644 0.3497
C 0.7906 -2.4144 -0.0192
C 0.9834 -2.5818 -1.5294
C 0.9697 -1.2592 -2.2994
C 2.0028 -0.2771 -1.8108
C 1.6209 0.9655 -1.3094
C 2.5664 1.8659 -0.8261
C 3.9152 1.5330 -0.8437
C 4.3109 0.2981 -1.3502
C 3.3620 -0.5973 -1.8288
C -0.5817 -0.5389 0.9583
C -1.8465 0.0047 1.2823
H -3.3515 2.6847 2.7548
H -5.3798 1.3643 2.1709
H -5.1451 -0.8321 1.0325
H -1.7103 -3.4028 -0.4033
H 0.8446 -3.3985 0.4517
H 1.6103 -1.8202 0.3871
H 0.2032 -3.2316 -1.9317
H 1.9321 -3.0946 -1.6978
H -0.0183 -0.8019 -2.2193
H 1.1335 -1.4710 -3.3581
H 0.5718 1.2297 -1.2942
H 2.2464 2.8219 -0.4351
H 4.6526 2.2280 -0.4678
H 5.3586 0.0329 -1.3710
H 3.6821 -1.5548 -2.2203
H 0.3182 0.0122 1.1954